## Computed bonds broken and formed (gas phase, 298.15 K, bond dissociation enthalpies in kJ/mol, machine-learned potential, ±2 kJ/mol)

N#CCC(=O)CCC=O + O (water) -> O=CCCC(=O)O + CC#N (acetonitrile); broken C-C in N#CCC(=O)CCC=O 322, O-H in O (water) 496; formed C-O in O=CCCC(=O)O 461, C-H in CC#N (acetonitrile) 403; ΔH 818 - 864 = -46 kJ/mol

C#CC1CN1CCO + N (ammonia) -> NCCO (ethanolamine) + C#CC1CN1; broken C-N in C#CC1CN1CCO 345, N-H in N (ammonia) 449; formed C-N in NCCO (ethanolamine) 369, N-H in C#CC1CN1 401; ΔH 794 - 770 = 24 kJ/mol

C1CC(C2CCC2)C1 (cyclobutylcyclobutane) + N (ammonia) -> NC1CCC1 (aminocyclobutane) + C1CCC1 (cyclobutane); broken C-C in C1CC(C2CCC2)C1 (cyclobutylcyclobutane) 381, N-H in N (ammonia) 449; formed C-N in NC1CCC1 (aminocyclobutane) 370, C-H in C1CCC1 (cyclobutane) 418; ΔH 830 - 788 = 42 kJ/mol

C=CC1(P(C)C)CC1CC(=O)c1nnon1 + CCl (chloromethane) -> C=CC1(P(C)C)CC1CC + O=C(Cl)c1nnon1; broken C-C in C=CC1(P(C)C)CC1CC(=O)c1nnon1 365, C-Cl in CCl (chloromethane) 350; formed C-C in C=CC1(P(C)C)CC1CC 363, C-Cl in O=C(Cl)c1nnon1 345; ΔH 715 - 708 = 7 kJ/mol